**Electron affinities of radicals (computed, isolated molecules, 298.15 K, ±0.5 kcal/mol)**

radical	anion	electron affinity (kcal/mol)
C[C]1CC(=O)OC1=O	C[C-]1CC(=O)OC1=O	53.0
CC1[CH]C(=O)OC1=O	CC1[CH-]C(=O)OC1=O	58.9